## Reaction enthalpies from bond strengths, calculated (gas phase, 298.15 K, bond dissociation enthalpies in kcal/mol, ±0.5 kcal/mol)

SN1CCC(Cl)CC1 + methane, C -> CN1CCC(Cl)CC1 + hydrogen sulfide, S
Broken: N-S in SN1CCC(Cl)CC1 63.1, C-H in methane, C 104.7
Formed: N-C in CN1CCC(Cl)CC1 81.0, S-H in hydrogen sulfide, S 90.9
ΔH = 167.8 - 171.9 = -4.1 kcal/mol